# Geometry, calculated (gas phase, Å, at the energy minimum)

43
C13H21BF2N2O4
H 2.351 0.534 -1.448
C 1.376 -2.057 -0.726
H -3.509 1.552 0.303
H 3.401 1.953 2.130
H 1.016 0.037 -2.492
H -1.560 -1.078 -1.723
H -2.719 2.480 -1.891
H -1.969 3.835 -1.049
H 2.050 -4.097 -0.833
H -0.260 -5.419 1.869
H 2.429 -0.237 1.271
C -3.174 2.584 0.213
C -2.234 2.783 -0.959
F 0.212 -6.054 0.043
O 0.024 3.407 1.617
C 0.936 1.088 0.852
C 1.385 -3.392 -0.354
H -0.480 2.840 2.199
C 0.506 -1.170 -0.083
C 1.288 0.664 -1.644
C 0.519 -3.810 0.649
F 1.698 -5.613 1.574
N -0.319 -1.577 0.890
H 1.105 1.698 -1.926
H -1.568 0.468 0.270
B 0.834 2.687 0.789
C -0.308 -2.864 1.235
N 2.352 0.759 1.084
H 2.305 2.847 -0.445
H -2.694 2.883 1.143
O 2.699 1.339 2.357
O -0.985 2.120 -0.830
H -0.995 -3.153 2.023
H 0.327 0.711 1.685
C 0.452 0.318 -0.410
C -1.021 0.713 -0.644
H 2.038 -1.709 -1.502
C 0.482 -5.234 1.095
H -4.057 3.207 0.071
H -1.228 0.321 -2.761
O 1.706 3.418 0.037
C -1.672 0.002 -1.820
H -2.738 0.218 -1.857
SMILES: CCO[C@@H](C)[C@](C)(c1ccc(C(F)F)cn1)[C@@H](NO)B(O)O